**Bond lengths and angles (computed, isolated molecules, atoms numbered as in the SMILES, hydrogens last)**

C[S@@](=O)[C@@H]1C=CCC[C@H]1c1cccs1

bond: length (Å)
C1-S2: 1.796
S2=O3: 1.485
S2-C4: 1.852
C4-C5: 1.499
C5=C6: 1.334
C6-C7: 1.499
C7-C8: 1.522
C8-C9: 1.532
C9-C10: 1.497
C10:C11: 1.368
C11:C12: 1.423
C12:C13: 1.364
C13:S14: 1.714
C9-C4: 1.535
S14:C10: 1.724

angle: value (degrees)
C1-S2-O3: 105.1
C1-S2-C4: 98.3
O3-S2-C4: 106.9
S2-C4-C5: 106.9
S2-C4-C9: 110.6
C5-C4-C9: 111.7
C4-C5-C6: 123.1
C5-C6-C7: 123.7
C6-C7-C8: 111.6
C7-C8-C9: 110.8
C8-C9-C10: 112.4
C8-C9-C4: 109.0
C10-C9-C4: 113.0
C9-C10-C11: 127.8

C[S@@](=O)[C@H]1C=CCC[C@H]1c1cccs1

bond: length (Å)
C1-S2: 1.798
S2=O3: 1.485
S2-C4: 1.826
C4-C5: 1.500
C5=C6: 1.336
C6-C7: 1.498
C7-C8: 1.526
C8-C9: 1.534
C9-C10: 1.505
C10:C11: 1.370
C11:C12: 1.420
C12:C13: 1.364
C13:S14: 1.711
C9-C4: 1.537
S14:C10: 1.728

angle: value (degrees)
C1-S2-O3: 105.5
C1-S2-C4: 96.9
O3-S2-C4: 104.8
S2-C4-C5: 113.5
S2-C4-C9: 107.9
C5-C4-C9: 112.4
C4-C5-C6: 122.5
C5-C6-C7: 123.9
C6-C7-C8: 112.4
C7-C8-C9: 113.0
C8-C9-C10: 114.6
C8-C9-C4: 108.1
C10-C9-C4: 113.6
C9-C10-C11: 124.8

C[S@@](=O)[C@@H]1CCC=C[C@H]1B(O)O

bond: length (Å)
C1-S2: 1.796
S2=O3: 1.492
S2-C4: 1.817
C4-C5: 1.520
C5-C6: 1.526
C6-C7: 1.502
C7=C8: 1.336
C8-C9: 1.510
C9-B10: 1.593
B10-O11: 1.362
B10-O12: 1.366
C9-C4: 1.526

angle: value (degrees)
C1-S2-O3: 105.9
C1-S2-C4: 99.7
O3-S2-C4: 104.7
S2-C4-C5: 114.2
S2-C4-C9: 109.4
C5-C4-C9: 113.2
C4-C5-C6: 108.5
C5-C6-C7: 110.9
C6-C7-C8: 123.5
C7-C8-C9: 124.4
C8-C9-B10: 110.0
C8-C9-C4: 109.4
B10-C9-C4: 111.1
C9-B10-O11: 117.0

C[S@@](=O)[C@H]1CCC=C[C@@H]1B(O)O

bond: length (Å)
C1-S2: 1.793
S2=O3: 1.497
S2-C4: 1.821
C4-C5: 1.529
C5-C6: 1.523
C6-C7: 1.498
C7=C8: 1.333
C8-C9: 1.505
C9-B10: 1.605
B10-O11: 1.349
B10-O12: 1.366
C9-C4: 1.546

angle: value (degrees)
C1-S2-O3: 104.4
C1-S2-C4: 98.4
O3-S2-C4: 108.8
S2-C4-C5: 107.0
S2-C4-C9: 109.0
C5-C4-C9: 112.8
C4-C5-C6: 111.0
C5-C6-C7: 110.1
C6-C7-C8: 122.3
C7-C8-C9: 125.3
C8-C9-B10: 109.8
C8-C9-C4: 112.1
B10-C9-C4: 113.0
C9-B10-O11: 124.1

C[S@@](=O)[C@@H]1CCC=C[C@@H]1C(=O)O

bond: length (Å)
C1-S2: 1.794
S2=O3: 1.483
S2-C4: 1.823
C4-C5: 1.523
C5-C6: 1.524
C6-C7: 1.499
C7=C8: 1.333
C8-C9: 1.508
C9-C10: 1.519
C10=O11: 1.205
C10-O12: 1.344
C9-C4: 1.538

angle: value (degrees)
C1-S2-O3: 106.7
C1-S2-C4: 97.5
O3-S2-C4: 105.3
S2-C4-C5: 108.0
S2-C4-C9: 113.5
C5-C4-C9: 112.5
C4-C5-C6: 109.8
C5-C6-C7: 111.8
C6-C7-C8: 123.7
C7-C8-C9: 123.9
C8-C9-C10: 111.9
C8-C9-C4: 110.8
C10-C9-C4: 112.6
C9-C10-O11: 124.1

C[S@@](=O)[C@H]1CCC=C[C@@H]1C(=O)O

bond: length (Å)
C1-S2: 1.795
S2=O3: 1.501
S2-C4: 1.843
C4-C5: 1.526
C5-C6: 1.522
C6-C7: 1.498
C7=C8: 1.332
C8-C9: 1.506
C9-C10: 1.530
C10=O11: 1.202
C10-O12: 1.336
C9-C4: 1.534

angle: value (degrees)
C1-S2-O3: 107.0
C1-S2-C4: 98.6
O3-S2-C4: 107.4
S2-C4-C5: 107.6
S2-C4-C9: 111.6
C5-C4-C9: 110.5
C4-C5-C6: 110.6
C5-C6-C7: 111.3
C6-C7-C8: 123.3
C7-C8-C9: 124.3
C8-C9-C10: 109.4
C8-C9-C4: 110.3
C10-C9-C4: 111.6
C9-C10-O11: 122.7